# Calculated enthalpies of isomers of C5H8O2S (gas phase, 298.15 K, machine-learned potential, ±0.18 kcal/mol)

isomer,ΔH relative to the lowest isomer listed (kcal/mol)
COC(=O)[C@H]1C[C@@H]1S,0.0
COC(=O)[C@H]1C[C@H]1S,1.9